Geometry (calculated, gas phase, Å, at the energy minimum)

CNCOC(=O)[C@@]12NCCC[C@H](Cl)C[C@@H]1CCCN2, C13H24ClN3O2

43
CNCOC(=O)[C@@]12NCCC[C@H](Cl)C[C@@H]1CCCN2 C13H24ClN3O2
C -0.3920 -0.9427 -4.1840
N -0.1902 0.4908 -4.0571
C -0.9042 1.1140 -3.0163
O -0.6225 0.5961 -1.6630
C 0.5884 0.9015 -1.1908
O 1.4080 1.5379 -1.8171
C 0.8478 0.4625 0.2726
N 0.6906 1.6576 1.0955
C -0.6436 2.2499 1.2369
C -1.3641 1.9055 2.5455
C -2.1444 0.5910 2.5662
C -1.3575 -0.6631 2.9302
Cl -1.1077 -0.7019 4.7197
C 0.0020 -0.8154 2.2699
C -0.0777 -0.6679 0.7416
C 0.2606 -1.9730 0.0122
C 1.7419 -2.3132 0.1114
C 2.5657 -1.1354 -0.3749
N 2.2284 0.0416 0.4225
H 0.1297 -1.3000 -5.0682
H -0.0438 -1.5151 -3.3189
H -1.4549 -1.1422 -4.3165
H 0.7876 0.7352 -4.0057
H -0.6894 2.1781 -3.0007
H -1.9693 0.9278 -3.1194
H 1.3338 2.3550 0.7455
H -1.2967 2.0116 0.3884
H -0.5009 3.3302 1.2192
H -0.6457 1.9368 3.3664
H -2.0809 2.7094 2.7261
H -2.9680 0.6674 3.2758
H -2.6062 0.4346 1.5870
H -1.9792 -1.5349 2.7293
H 0.4047 -1.7912 2.5408
H 0.6817 -0.0685 2.6751
H -1.0913 -0.3936 0.4534
H -0.3510 -2.7767 0.4270
H -0.0151 -1.8776 -1.0409
H 2.0154 -2.5289 1.1453
H 1.9670 -3.1995 -0.4830
H 2.3873 -0.9797 -1.4502
H 3.6298 -1.3272 -0.2476
H 2.8260 0.8133 0.1507

Rotational constants (GHz): 0.577, 0.219, 0.199

CNCOC(=O)[C@@]12NCCC[C@H](Cl)C[C@H]1CCCN2, C13H24ClN3O2

43
CNCOC(=O)[C@@]12NCCC[C@H](Cl)C[C@H]1CCCN2 C13H24ClN3O2
C -3.6588 -2.0109 -1.2970
N -3.8644 -2.1668 0.1371
C -2.6841 -2.2648 0.9054
O -1.8497 -1.0588 0.8405
C -0.7978 -1.0897 0.0157
O -0.4482 -2.0659 -0.6017
C -0.1311 0.2927 -0.1125
N -0.3217 0.9904 1.1396
C 0.2890 2.3090 1.3136
C 1.3713 2.2890 2.3867
C 2.5754 1.3799 2.1341
C 2.2280 -0.1066 2.0064
Cl 3.4770 -1.0917 2.8767
C 2.1852 -0.6331 0.5751
C 1.3730 0.1831 -0.4304
C 1.6507 -0.3153 -1.8528
C 0.8745 0.4898 -2.8850
C -0.6080 0.4753 -2.5466
N -0.8968 0.9553 -1.1930
H -3.1762 -1.0658 -1.5644
H -4.6204 -2.0678 -1.8014
H -3.0337 -2.8275 -1.6530
H -4.4699 -1.4440 0.4980
H -2.9288 -2.3561 1.9583
H -2.0775 -3.0986 0.5672
H -1.3084 1.0112 1.3459
H -0.4840 3.0159 1.6197
H 0.6983 2.6996 0.3770
H 0.9018 1.9820 3.3245
H 1.7351 3.3092 2.5332
H 3.2547 1.5013 2.9760
H 3.1274 1.7024 1.2466
H 1.3048 -0.3200 2.5330
H 3.2159 -0.6528 0.2119
H 1.8383 -1.6671 0.5797
H 1.7404 1.2133 -0.4047
H 1.3866 -1.3691 -1.9300
H 2.7237 -0.2317 -2.0364
H 1.2309 1.5252 -2.8941
H 1.0347 0.0845 -3.8857
H -0.9888 -0.5440 -2.6326
H -1.1790 1.0928 -3.2399
H -0.6893 1.9465 -1.1403

Rotational constants (GHz): 0.478, 0.236, 0.212

N#Cc1[nH]nnc1C(=O)Nc1cc(OCO)nc(N)c1Cl, C10H8ClN7O3

29
N#Cc1[nH]nnc1C(=O)Nc1cc(OCO)nc(N)c1Cl C10H8ClN7O3
N 3.9654 -1.3441 4.4893
C 2.8171 -1.3736 4.3473
C 1.4045 -1.4406 4.2555
N 0.6215 -1.8601 5.2762
N -0.6722 -1.8361 4.9457
N -0.7464 -1.4065 3.7210
C 0.5033 -1.1506 3.2556
C 0.7869 -0.6460 1.8913
O 1.9245 -0.4277 1.5326
N -0.3506 -0.4788 1.1553
C -0.4521 -0.0249 -0.1544
C 0.6398 0.3558 -0.9208
C 0.3789 0.7978 -2.2163
O 1.4462 1.1704 -2.9438
C 1.1892 1.5146 -4.3060
O 0.5023 2.7082 -4.4365
N -0.8260 0.8839 -2.7647
C -1.8787 0.4960 -2.0303
N -3.0999 0.5277 -2.6469
C -1.7316 0.0440 -0.7233
Cl -3.1310 -0.4180 0.1850
H 0.9008 -2.1672 6.1934
H -1.2143 -0.7189 1.6232
H 1.6448 0.3163 -0.5430
H 0.6542 0.6850 -4.7688
H 2.1716 1.6449 -4.7437
H -0.3918 2.5250 -4.1278
H -3.9156 0.5420 -2.0622
H -3.1407 1.0816 -3.4831

Rotational constants (GHz): 0.504, 0.145, 0.114